# Conformers (calculated, isolated molecules, atoms numbered as in the SMILES, hydrogens last, machine-learned potential, ±0.1 kcal/mol)

## O=C(N[C@]12CCC[C@@H]1CC[C@H]1CCC[C@H]12)C1CCCCC1

conformer,shape,relative energy (kcal/mol)
1,O1-C2-N3-C4 4°; C2-N3-C4-C5 -67°; O1-C2-C16-C17 40°; N3 on C4 axial; C5 on C4 equatorial; C7 on C8 equatorial; C12 on C11 equatorial; C14 on C15 axial; C2 on C16 equatorial,0.00
2,O1-C2-N3-C4 2°; C2-N3-C4-C5 -64°; O1-C2-C16-C17 -59°; N3 on C4 axial; C5 on C4 equatorial; C7 on C8 equatorial; C12 on C11 equatorial; C14 on C15 axial; C2 on C16 equatorial,0.60
3,O1-C2-N3-C4 -1°; C2-N3-C4-C5 -63°; O1-C2-C16-C17 71°; N3 on C4 axial; C5 on C4 equatorial; C7 on C8 equatorial; C12 on C11 equatorial; C14 on C15 axial; C2 on C16 equatorial,0.62
4,O1-C2-N3-C4 5°; C2-N3-C4-C5 22°; O1-C2-C16-C17 58°; N3 on C4 axial; C5 on C4 equatorial; C7 on C8 equatorial; C12 on C11 equatorial; C14 on C15 axial; C2 on C16 equatorial,2.99
5,O1-C2-N3-C4 -177°; C2-N3-C4-C5 -68°; O1-C2-C16-C17 -62°; N3 on C4 axial; C5 on C4 equatorial; C7 on C8 equatorial; C12 on C11 equatorial; C14 on C15 axial; C2 on C16 equatorial,3.67

## C=C[C@H](Cl)OC(=O)CCl

conformer,shape,relative energy (kcal/mol)
1,C1-C2-C3-Cl4 125°; C2-C3-O5-C6 -154°; C3-O5-C6-O7 0°; O5-C6-C8-Cl9 -59°,0.00
2,C1-C2-C3-Cl4 -116°; C2-C3-O5-C6 -155°; C3-O5-C6-O7 0°; O5-C6-C8-Cl9 -63°,0.15
3,C1-C2-C3-Cl4 -116°; C2-C3-O5-C6 -159°; C3-O5-C6-O7 5°; O5-C6-C8-Cl9 66°,0.40
4,C1-C2-C3-Cl4 -6°; C2-C3-O5-C6 -152°; C3-O5-C6-O7 6°; O5-C6-C8-Cl9 -168°,0.70
5,C1-C2-C3-Cl4 -126°; C2-C3-O5-C6 -95°; C3-O5-C6-O7 0°; O5-C6-C8-Cl9 -179°,0.92

## c1nncc2c1CCNC2

conformer,shape,relative energy (kcal/mol)
1,differs in other angles,0.00
2,differs in other angles,0.33

## CC(=O)N[C@H]1CC[C@H]2CNC[C@H]21

conformer,shape,relative energy (kcal/mol)
1,C1-C2-N4-C5 174°; C2-N4-C5-C6 158°,0.00
2,C1-C2-N4-C5 -179°; C2-N4-C5-C6 171°,1.14
3,C1-C2-N4-C5 -178°; C2-N4-C5-C6 85°,1.77
4,C1-C2-N4-C5 180°; C2-N4-C5-C6 167°,2.24
5,C1-C2-N4-C5 180°; C2-N4-C5-C6 88°,2.86